Relaxed molecules, calculated positions (nm). Atoms in the order of the SMILES, hydrogens last

**O=C(O)[C@@H]1C=C[C@H](Cc2ccccc2)C=C1**

Bonds of each atom but hydrogen, with their lengths:
O1: C2 0.1203
C2: O1 0.1203, O3 0.1345, C4 0.1523
O3: C2 0.1345, H17 0.0966
C4: C2 0.1523, C5 0.1501, C16 0.1501, H18 0.1097
C5: C4 0.1501, C6 0.1331, H19 0.1081
C6: C5 0.1331, C7 0.1497, H20 0.1085
C7: C6 0.1497, C8 0.1555, C15 0.1496, H21 0.1095
C8: C7 0.1555, C9 0.1504, H22 0.1092, H23 0.1092
C9: C8 0.1504, C10 0.1394, C14 0.1395
C10: C9 0.1394, C11 0.1391, H24 0.1082
C11: C10 0.1391, C12 0.1391, H25 0.1081
C12: C11 0.1391, C13 0.1391, H26 0.1081
C13: C12 0.1391, C14 0.1389, H27 0.1081
C14: C9 0.1395, C13 0.1389, H28 0.1083
C15: C7 0.1496, C16 0.1332, H29 0.1084
C16: C4 0.1501, C15 0.1332, H30 0.1081

Double bonds: O1=C2, C5=C6, C15=C16
Aromatic bonds: C9:C10, C9:C14, C10:C11, C11:C12, C12:C13, C13:C14

{"atoms": ["O", "C", "O", "C", "C", "C", "C", "C", "C", "C", "C", "C", "C", "C", "C", "C", "H", "H", "H", "H", "H", "H", "H", "H", "H", "H", "H", "H", "H", "H"],
 "positions": [[0.0912, 0.2616, -0.1187], [0.0586, 0.1561, -0.1664], [0.1474, 0.0685, -0.2167], [-0.0855, 0.1089, -0.1808], [-0.1663, 0.1619, -0.0659], [-0.2227, 0.0823, 0.0246], [-0.2117, -0.067, 0.0232], [-0.1258, -0.1179, 0.1424], [0.0195, -0.0806, 0.132], [0.0652, 0.0443, 0.1739], [0.199, 0.0796, 0.1602], [0.2896, -0.0103, 0.105], [0.2454, -0.1354, 0.0633], [0.1114, -0.1697, 0.0765], [-0.1572, -0.1175, -0.1067], [-0.0986, -0.0397, -0.1975], [0.2346, 0.1069, -0.2006], [-0.1194, 0.1577, -0.273], [-0.1744, 0.2694, -0.0574], [-0.2782, 0.1265, 0.1067], [-0.3116, -0.1092, 0.0383], [-0.1684, -0.078, 0.2347], [-0.135, -0.2266, 0.1469], [-0.0045, 0.1148, 0.2172], [0.2323, 0.1772, 0.1925], [0.3938, 0.0166, 0.0953], [0.3151, -0.2062, 0.0206], [0.0774, -0.2671, 0.0434], [-0.1633, -0.2242, -0.1246], [-0.0579, -0.0828, -0.2879]]}

**C#CN1C[C@H]1Cl**

Bonds of each atom but hydrogen, with their lengths:
C1: C2 0.1205, H7 0.1061
C2: C1 0.1205, N3 0.1358
N3: C2 0.1358, C4 0.1480, C5 0.1452
C4: N3 0.1480, C5 0.1472, H8 0.1081, H9 0.1079
C5: N3 0.1452, C4 0.1472, Cl6 0.1744, H10 0.1078
Cl6: C5 0.1744

Triple bond: C1#C2

{"atoms": ["C", "C", "N", "C", "C", "Cl", "H", "H", "H", "H"],
 "positions": [[-0.081, 0.0749, 0.2158], [-0.0503, 0.0685, 0.0995], [-0.0172, 0.0657, -0.0322], [-0.0391, -0.0616, -0.1045], [0.0964, -0.0176, -0.0674], [0.2056, 0.0465, -0.1873], [-0.1084, 0.0826, 0.318], [-0.0824, -0.1433, -0.0485], [-0.0719, -0.0482, -0.2064], [0.1483, -0.0673, 0.013]]}

**NCCBO**

Bonds of each atom but hydrogen, with their lengths:
N1: C2 0.1473, H6 0.1012, H7 0.1014
C2: N1 0.1473, C3 0.1524, H8 0.1090, H9 0.1094
C3: C2 0.1524, B4 0.1586, H10 0.1099, H11 0.1090
B4: C3 0.1586, O5 0.1345, H12 0.1195
O5: B4 0.1345, H13 0.0977

{"atoms": ["N", "C", "C", "B", "O", "H", "H", "H", "H", "H", "H", "H", "H"],
 "positions": [[-0.1217, -0.0443, 0.0794], [-0.0858, 0.054, -0.0243], [0.0447, 0.0139, -0.0921], [0.1673, -0.0099, 0.0056], [0.1486, -0.0403, 0.1353], [-0.2048, -0.015, 0.1291], [-0.1436, -0.1334, 0.0363], [-0.0724, 0.1497, 0.0262], [-0.1655, 0.0675, -0.098], [0.0294, -0.0789, -0.1489], [0.0709, 0.0883, -0.1674], [0.28, -0.0032, -0.0335], [0.0528, -0.0482, 0.1527]]}

**C=C(/C=C\C(=O)O)c1ccc(F)cc1**

Bonds of each atom but hydrogen, with their lengths:
C1: C2 0.1343, H15 0.1080, H16 0.1082
C2: C1 0.1343, C3 0.1471, C8 0.1482
C3: C2 0.1471, C4 0.1342, H17 0.1084
C4: C3 0.1342, C5 0.1479, H18 0.1080
C5: C4 0.1479, O6 0.1203, O7 0.1351
O6: C5 0.1203
O7: C5 0.1351, H19 0.0966
C8: C2 0.1482, C9 0.1395, C14 0.1395
C9: C8 0.1395, C10 0.1389, H20 0.1081
C10: C9 0.1389, C11 0.1383, H21 0.1079
C11: C10 0.1383, F12 0.1344, C13 0.1382
F12: C11 0.1344
C13: C11 0.1382, C14 0.1389, H22 0.1079
C14: C8 0.1395, C13 0.1389, H23 0.1082

Double bonds: C1=C2, C3=C4, C5=O6
Aromatic bonds: C8:C9, C8:C14, C9:C10, C10:C11, C11:C13, C13:C14

{"atoms": ["C", "C", "C", "C", "C", "O", "O", "C", "C", "C", "C", "F", "C", "C", "H", "H", "H", "H", "H", "H", "H", "H", "H"],
 "positions": [[0.1617, 0.2332, -0.0016], [0.1092, 0.1148, 0.0341], [0.1808, 0.034, 0.134], [0.1834, -0.0995, 0.1476], [0.1237, -0.1964, 0.0532], [0.1125, -0.1825, -0.0658], [0.0862, -0.3092, 0.1173], [-0.0213, 0.0701, -0.0201], [-0.051, 0.0849, -0.1556], [-0.1745, 0.0466, -0.2062], [-0.2679, -0.0068, -0.1193], [-0.3874, -0.0446, -0.1677], [-0.2422, -0.0231, 0.0155], [-0.118, 0.0155, 0.0644], [0.1117, 0.2976, -0.0724], [0.2559, 0.2669, 0.0395], [0.2382, 0.0909, 0.2062], [0.2359, -0.1431, 0.2313], [0.0509, -0.3681, 0.0494], [0.0245, 0.1236, -0.2226], [-0.198, 0.0562, -0.3111], [-0.3181, -0.0647, 0.08], [-0.0965, 0.0033, 0.1697]]}

**Oc1ccc(C(F)(F)F)[nH]1**

Bonds of each atom but hydrogen, with their lengths:
O1: C2 0.1352, H11 0.0959
C2: O1 0.1352, C3 0.1373, N10 0.1354
C3: C2 0.1373, C4 0.1423, H12 0.1076
C4: C3 0.1423, C5 0.1368, H13 0.1076
C5: C4 0.1368, C6 0.1480, N10 0.1378
C6: C5 0.1480, F7 0.1340, F8 0.1338, F9 0.1345
F7: C6 0.1340
F8: C6 0.1338
F9: C6 0.1345
N10: C2 0.1354, C5 0.1378, H14 0.1002

Aromatic bonds: C2:C3, C2:N10, C3:C4, C4:C5, C5:N10

{"atoms": ["O", "C", "C", "C", "C", "C", "F", "F", "F", "N", "H", "H", "H", "H"],
 "positions": [[0.1278, 0.1126, 0.2241], [0.0864, 0.0757, 0.1008], [0.1263, 0.1097, -0.0261], [0.043, 0.0365, -0.1152], [-0.043, -0.0379, -0.0391], [-0.1505, -0.1317, -0.0784], [-0.2465, -0.073, -0.1512], [-0.1058, -0.2344, -0.1516], [-0.2097, -0.1834, 0.0307], [-0.0155, -0.0132, 0.0937], [0.1992, 0.1759, 0.2145], [0.205, 0.1784, -0.0519], [0.0459, 0.0386, -0.2227], [-0.0626, -0.0538, 0.1723]]}

**CN(/C=C/S)C[Si](C)(C)C**

Bonds of each atom but hydrogen, with their lengths:
C1: N2 0.1446, H11 0.1096, H12 0.1088, H13 0.1089
N2: C1 0.1446, C3 0.1366, C6 0.1462
C3: N2 0.1366, C4 0.1350, H14 0.1083
C4: C3 0.1350, S5 0.1759, H15 0.1079
S5: C4 0.1759, H16 0.1341
C6: N2 0.1462, Si7 0.1893, H17 0.1094, H18 0.1095
Si7: C6 0.1893, C8 0.1867, C9 0.1870, C10 0.1863
C8: Si7 0.1867, H19 0.1091, H20 0.1092, H21 0.1091
C9: Si7 0.1870, H22 0.1091, H23 0.1091, H24 0.1091
C10: Si7 0.1863, H25 0.1090, H26 0.1091, H27 0.1091

Double bond: C3=C4

{"atoms": ["C", "N", "C", "C", "S", "C", "Si", "C", "C", "C", "H", "H", "H", "H", "H", "H", "H", "H", "H", "H", "H", "H", "H", "H", "H", "H", "H"],
 "positions": [[0.2528, 0.0897, -0.0416], [0.134, 0.0116, -0.0679], [0.147, -0.1045, -0.1386], [0.0494, -0.1738, -0.201], [0.0899, -0.3187, -0.2921], [0.0081, 0.0858, -0.0724], [-0.0999, 0.0503, 0.0789], [-0.2546, 0.1541, 0.0664], [-0.0011, 0.0986, 0.2301], [-0.1425, -0.1309, 0.0872], [0.274, 0.1606, -0.1224], [0.3382, 0.0233, -0.03], [0.2406, 0.1458, 0.0509], [0.2478, -0.144, -0.1409], [-0.0533, -0.1409, -0.2024], [0.0395, -0.4108, -0.2087], [0.0317, 0.1926, -0.0742], [-0.0438, 0.0651, -0.1666], [-0.3131, 0.1275, -0.0218], [-0.2309, 0.2605, 0.0599], [-0.3183, 0.1398, 0.1538], [0.0901, 0.0392, 0.237], [-0.0586, 0.0819, 0.3213], [0.0271, 0.204, 0.2275], [-0.2085, -0.1605, 0.0056], [-0.1931, -0.154, 0.1811], [-0.0524, -0.1922, 0.0811]]}